Computed positions (Å), relaxed molecules. Atoms in the order of the SMILES, hydrogens last

{"atoms": ["C", "C", "C", "C", "F", "C", "C", "O", "C", "C", "H", "H", "H", "H", "H", "H", "H", "H", "H", "H", "H", "H", "H"],
 "positions": [[0.472, -3.036, 0.57], [1.32, -2.194, -0.017], [1.085, -0.737, -0.304], [1.266, -0.458, -1.784], [0.21, -0.996, -2.513], [-0.254, -0.229, 0.221], [-0.525, 1.236, -0.093], [0.586, 1.982, 0.38], [-1.826, 1.67, 0.516], [-1.945, 2.526, 1.529], [0.743, -4.069, 0.728], [-0.507, -2.727, 0.909], [2.287, -2.572, -0.335], [1.881, -0.168, 0.188], [2.184, -0.912, -2.157], [1.29, 0.612, -1.985], [-1.066, -0.821, -0.206], [-0.285, -0.357, 1.304], [-0.612, 1.351, -1.181], [0.4, 2.912, 0.236], [-2.712, 1.227, 0.075], [-2.915, 2.79, 1.922], [-1.077, 2.969, 1.997]]}

Bonds of each atom but hydrogen, with their lengths:
C1: C2 1.331, H11 1.080, H12 1.081
C2: C1 1.331, C3 1.503, H13 1.086
C3: C2 1.503, C4 1.517, C6 1.525, H14 1.095
C4: C3 1.517, F5 1.391, H15 1.090, H16 1.089
F5: C4 1.391
C6: C3 1.525, C7 1.523, H17 1.092, H18 1.091
C7: C6 1.523, O8 1.419, C9 1.501, H19 1.098
O8: C7 1.419, H20 0.959
C9: C7 1.501, C10 1.332, H21 1.084
C10: C9 1.332, H22 1.079, H23 1.081

Double bonds: C1=C2, C9=C10

C3 [C@@H]: H14, C4, C6 clockwise seen from C2
C7 [C@H]: H19, O8, C9 anticlockwise seen from C6

SMILES: C=C[C@@H](CF)C[C@H](O)C=C

{"atoms": ["C", "C", "O", "N", "C", "C", "C", "N", "S", "H", "H", "H", "H", "H", "H", "H", "H"],
 "positions": [[2.982, -0.734, 1.629], [2.224, 0.064, 0.603], [2.747, 0.891, -0.11], [0.877, -0.228, 0.514], [0.045, 0.401, -0.391], [-1.266, 0.139, -0.519], [-2.063, 0.857, -1.491], [-3.32, 0.737, -1.736], [-4.193, -0.406, -0.826], [2.333, -1.22, 2.354], [3.568, -1.494, 1.115], [3.671, -0.069, 2.143], [0.491, -0.923, 1.128], [0.551, 1.139, -0.998], [-1.742, -0.61, 0.104], [-1.548, 1.599, -2.095], [-5.357, -0.142, -1.423]]}

Bonds of each atom but hydrogen, with their lengths:
C1: C2 1.505, H10 1.088, H11 1.089, H12 1.087
C2: C1 1.505, O3 1.211, N4 1.381
O3: C2 1.211
N4: C2 1.381, C5 1.381, H13 1.004
C5: N4 1.381, C6 1.343, H14 1.081
C6: C5 1.343, C7 1.448, H15 1.084
C7: C6 1.448, N8 1.286, H16 1.087
N8: C7 1.286, S9 1.702
S9: N8 1.702, H17 1.335

Double bonds: C2=O3, C5=C6, C7=N8

C5=C6 E: N4 and C7 on opposite sides
C7=N8 Z: C6 and S9 on the same side

SMILES: CC(=O)N/C=C/C=N\S

{"atoms": ["C", "C", "C", "C", "C", "C", "C", "C", "C", "C", "C", "C", "O", "H", "H", "H", "H", "H", "H", "H", "H", "H", "H", "H", "H", "H", "H", "H", "H"],
 "positions": [[0.463, 4.06, -0.854], [0.744, 2.89, -0.776], [1.048, 1.463, -0.671], [2.17, 1.177, 0.294], [2.765, 2.069, 1.081], [-0.233, 0.69, -0.301], [-0.077, -0.834, -0.327], [0.357, -1.31, -1.68], [1.466, -2.01, -1.916], [-1.399, -1.495, 0.058], [-1.767, -1.34, 1.521], [-3.179, -1.715, 1.889], [-0.969, -0.958, 2.348], [0.222, 5.091, -0.927], [1.369, 1.117, -1.659], [2.493, 0.143, 0.325], [2.474, 3.11, 1.072], [3.557, 1.77, 1.752], [-0.553, 1.005, 0.693], [-1.017, 0.975, -1.008], [0.666, -1.134, 0.413], [-0.295, -1.052, -2.512], [1.729, -2.333, -2.913], [2.138, -2.279, -1.112], [-2.22, -1.119, -0.559], [-1.351, -2.572, -0.133], [-3.427, -2.699, 1.493], [-3.297, -1.705, 2.969], [-3.872, -1.002, 1.439]]}

Bonds of each atom but hydrogen, with their lengths:
C1: C2 1.206, H14 1.061
C2: C1 1.206, C3 1.463
C3: C2 1.463, C4 1.507, C6 1.541, H15 1.095
C4: C3 1.507, C5 1.330, H16 1.084
C5: C4 1.330, H17 1.081, H18 1.080
C6: C3 1.541, C7 1.532, H19 1.091, H20 1.093
C7: C6 1.532, C8 1.499, C10 1.527, H21 1.091
C8: C7 1.499, C9 1.333, H22 1.088
C9: C8 1.333, H23 1.081, H24 1.082
C10: C7 1.527, C11 1.517, H25 1.094, H26 1.095
C11: C10 1.517, C12 1.507, O13 1.211
C12: C11 1.507, H27 1.089, H28 1.086, H29 1.091
O13: C11 1.211

Double bonds: C4=C5, C8=C9, C11=O13
Triple bond: C1#C2

C3 [C@@H]: H15, C4, C6 clockwise seen from C2
C7 [C@H]: H21, C8, C10 anticlockwise seen from C6

SMILES: C#C[C@@H](C=C)C[C@H](C=C)CC(C)=O

{"atoms": ["C", "N", "C", "Br", "C", "O", "C", "B", "O", "O", "H", "H", "H", "H", "H", "H", "H", "H", "H"],
 "positions": [[-0.886, 2.029, 1.378], [-0.386, 1.245, 0.258], [0.414, 1.925, -0.68], [2.272, 2.232, -0.034], [-0.374, -0.127, 0.374], [-0.916, -0.658, 1.335], [0.295, -0.916, -0.723], [0.254, -2.497, -0.556], [0.834, -3.213, -1.56], [-0.309, -3.124, 0.497], [-1.639, 1.453, 1.901], [-0.078, 2.276, 2.068], [-1.322, 2.949, 0.994], [0.031, 2.921, -0.862], [0.536, 1.376, -1.601], [-0.158, -0.662, -1.685], [1.34, -0.602, -0.805], [0.772, -4.157, -1.395], [-0.68, -2.454, 1.094]]}

Bonds of each atom but hydrogen, with their lengths:
C1: N2 1.456, H11 1.083, H12 1.091, H13 1.088
N2: C1 1.456, C3 1.408, C5 1.377
C3: N2 1.408, Br4 1.991, H14 1.083, H15 1.079
Br4: C3 1.991
C5: N2 1.377, O6 1.224, C7 1.508
O6: C5 1.224
C7: C5 1.508, B8 1.590, H16 1.093, H17 1.094
B8: C7 1.590, O9 1.363, O10 1.349
O9: B8 1.363, H18 0.960
O10: B8 1.349, H19 0.971

Double bond: C5=O6

SMILES: CN(CBr)C(=O)CB(O)O